Interaction energies (computed, isolated molecules, molecules kept rigid in the shapes that they have in contact, zero with the same shapes far apart, from a machine-learned potential, ±0.4 kJ/mol):

O[C@@H](S)Cl and CCO, H···O:

distance (Å): interaction energy (kJ/mol)
1.35: -11.0
1.55: -37.9
1.75: -43.6
1.95: -40.6
2.15: -34.9
2.45: -25.9
2.75: -18.6
3.25: -10.6
3.75: -6.2
4.75: -2.4
5.75: -1.1
7.75: -0.3

CC(=S)CCO and N#Cc1ccccc1, H···N:

1.58: -20.4
1.78: -37.9
1.98: -41.9
2.18: -39.7
2.38: -35.2
2.68: -27.8
2.98: -21.4
3.48: -13.6
3.98: -8.7
4.98: -3.6
5.98: -1.5
7.98: -0.4